Reaction enthalpies from bond strengths (calculated, gas phase, 298.15 K, bond dissociation enthalpies in kJ/mol, from a machine-learned potential, ±2 kJ/mol)

CC(=O)NCOC(=O)C(O)Cl + hydrogen ([H][H]) -> CC(=O)NCOC=O + OCCl; broken C-C in CC(=O)NCOC(=O)C(O)Cl 368.6, H-H in hydrogen ([H][H]) 435.4; formed C-H in CC(=O)NCOC=O 415.8, C-H in OCCl 399.4; ΔH 804.0 - 815.2 = -11.2 kJ/mol